## Electron affinities of radicals, computed (gas phase, 298.15 K, from a machine-learned potential, ±1.8 kJ/mol)

radical: anion, electron affinity (kJ/mol)
CO[SiH2][N]C(C)=O: CO[SiH2][N-]C(C)=O, 307.6